## Proton affinities, computed (isolated molecules, 298.15 K, from a machine-learned potential, ±0.6 kcal/mol)

### COC(=O)c1ccc(Br)nc1

ion formed: atom | proton affinity (kcal/mol)
- COC(=O)c1ccc(Br)[nH+]c1: N | 215.2
- COC(=[OH+])c1ccc(Br)nc1: O | 194.7
- C[OH+]C(=O)c1ccc(Br)nc1: O | 172.9

### COC(=O)c1ccc(C(=O)O)cn1

- COC(=O)c1ccc(C(=O)O)c[nH+]1: N | 221.7
- COC(=[OH+])c1ccc(C(=O)O)cn1: O | 208.2
- COC(=O)c1ccc(C(O)=[OH+])cn1: O | 189.6

### COC(=O)c1ccc(C(=O)O)nc1

- COC(=O)c1ccc(C(=O)O)[nH+]c1: N | 217.4
- COC(=O)c1ccc(C(O)=[OH+])nc1: O | 200.6
- COC(=[OH+])c1ccc(C(=O)O)nc1: O | 190.2
- C[OH+]C(=O)c1ccc(C(=O)O)nc1: O | 168.4

### COC(=O)c1ccc(C(=O)OC)nc1

- COC(=O)c1ccc(C(=O)OC)[nH+]c1: N | 224.2
- COC(=O)c1ccc(C(=[OH+])OC)nc1: O | 210.2
- COC(=O)c1ccc(C(=[OH+])OC)cn1: O | 195.4
- COC(=O)c1ccc(C(=O)[OH+]C)cn1: O | 174.9

### COC(=O)c1ccc(C(C)(C)C)nc1

- COC(=O)c1ccc(C(C)(C)C)[nH+]c1: N | 227.2
- COC(=[OH+])c1ccc(C(C)(C)C)nc1: O | 201.3
- C[OH+]C(=O)c1ccc(C(C)(C)C)nc1: O | 180.7

### COC(=O)c1ccc(C(C)=O)cn1

- COC(=O)c1ccc(C(C)=O)c[nH+]1: N | 223.1
- COC(=[OH+])c1ccc(C(C)=O)cn1: O | 209.0
- COC(=O)c1ccc(C(C)=[OH+])cn1: O | 197.6

### COC(=O)c1ccc(C(F)(F)F)nc1

- COC(=O)c1ccc(C(F)(F)F)[nH+]c1: N | 211.0
- COC(=[OH+])c1ccc(C(F)(F)F)nc1: O | 190.3
- C[OH+]C(=O)c1ccc(C(F)(F)F)nc1: O | 168.7

### COC(=O)c1ccc(C)cn1

- COC(=O)c1ccc(C)c[nH+]1: N | 228.3
- COC(=[OH+])c1ccc(C)cn1: O | 214.6